## Enthalpies of isomers (calculated, isolated molecules, 298.15 K, from a machine-learned potential, ±0.2 kcal/mol)

### C6H7ClO4

isomer	ΔH relative to the lowest isomer listed (kcal/mol)
COC(=O)/C=C/C(=O)OCCl	0.0
COC(=O)/C=C\C(=O)OCCl	4.3

### C12H17NO

isomer	ΔH relative to the lowest isomer listed (kcal/mol)
CO[C@H]1C[C@@]1(N)[C@H](C)c1ccccc1	0.0
CO[C@H]1C[C@@]1(N)[C@@H](C)c1ccccc1	0.4
CO[C@H]1C[C@]1(N)[C@H](C)c1ccccc1	0.8
CO[C@H]1C[C@]1(N)[C@@H](C)c1ccccc1	1.2